# Computed reaction thermochemistry (isolated molecules, 298.15 K, ±4 kJ/mol)

reaction,type,heat of reaction (kJ/mol)
CS(=O)(=O)N1CCC(C(=O)O)CC1=O + ClCl ⇌ CS(=O)(=O)N1CCC(Cl)(C(=O)O)CC1=O + Cl,chlorination of a saturated carbon,-109
CS(=O)(=O)N1CCC(C(=O)O)CC1=O + C ⇌ CC1CCN(S(C)(=O)=O)C(=O)C1 + O=CO,exchange of groups with methane,33
CS(=O)(=O)N1CCC(C(=O)O)CC1=O + CN ⇌ CNC(=O)C1CCN(S(C)(=O)=O)C(=O)C1 + O,condensation of the acid with methylamine,-28
CS(=O)(=O)N1CCC(C(=O)O)CC1=O + CO ⇌ COC(=O)C1CCN(S(C)(=O)=O)C(=O)C1 + O,esterification with methanol,-23
CS(=O)(=O)N1CCC(C(F)(F)F)CC1=O + C ⇌ CC1CCN(S(C)(=O)=O)C(=O)C1 + FC(F)F,exchange of groups with methane,31
CS(=O)(=O)N1CCC(C(F)(F)F)CC1=O + ClCl ⇌ O=C1CC(C(F)(F)F)CCN1S(=O)(=O)CCl + Cl,chlorination of a saturated carbon,-99
CS(=O)(=O)N1CCC(C(F)(F)F)CC1=O + ClCl ⇌ CS(=O)(=O)N1C(=O)CC(C(F)(F)F)CC1Cl + Cl,chlorination of a saturated carbon,-133
CS(=O)(=O)N1CCC(C(N)=O)CC1=O + ClCl ⇌ CS(=O)(=O)N1CC(Cl)C(C(N)=O)CC1=O + Cl,chlorination of a saturated carbon,-119
CS(=O)(=O)N1CCC(C(N)=O)CC1=O + ClCl ⇌ NC(=O)C1CCN(S(=O)(=O)CCl)C(=O)C1 + Cl,chlorination of a saturated carbon,-96
CS(=O)(=O)N1CCC(C(N)=O)CC1=O + O ⇌ CS(=O)(=O)N1CCC(C(=O)O)CC1=O + N,hydrolysis of the C(=O)-N bond,7
CS(=O)(=O)N1CCC(C(N)=O)CC1=O + C ⇌ CC1CCN(S(C)(=O)=O)C(=O)C1 + NC=O,exchange of groups with methane,33